## Effects of one substituent, computed (gas phase, 298.15 K, from a machine-learned potential, ±2 kJ/mol)

### Bond dissociation enthalpy

substituent	molecule	product	bond dissociation enthalpy (kJ/mol)
2-hydroxyethyl	COCC(N)CCO	CO[CH]C(N)CCO + [H]	398
H	COCCN	CO[CH]CN + [H]	400
carboxy	COCC(N)C(=O)O	CO[CH]C(N)C(=O)O + [H]	400
chloromethyl	COCC(N)CCl	CO[CH]C(N)CCl + [H]	401
aminomethyl	COCC(N)CN	CO[CH]C(N)CN + [H]	401
propargyl	C#CCC(N)COC	C#CCC(N)[CH]OC + [H]	401
methyl	COCC(C)N	CO[CH]C(C)N + [H]	403
fluoromethyl	COCC(N)CF	CO[CH]C(N)CF + [H]	403
2-oxopropyl	COCC(N)CC(C)=O	CO[CH]C(N)CC(C)=O + [H]	403
hydroxy	COCC(N)O	CO[CH]C(N)O + [H]	405

substituent	molecule	product	bond dissociation enthalpy (kJ/mol)
bromo	NC(CO)CBr	N[CH]CBr + [CH2]O	319
chloro	NC(CO)CCl	N[CH]CCl + [CH2]O	332
acetoxy	CC(=O)OCC(N)CO	CC(=O)OC[CH]N + [CH2]O	333
tert-butyl	CC(C)(C)CC(N)CO	CC(C)(C)C[CH]N + [CH2]O	336
fluoro	NC(CO)CF	N[CH]CF + [CH2]O	337
trifluoromethyl	NC(CO)CC(F)(F)F	N[CH]CC(F)(F)F + [CH2]O	339
vinyl	C=CCC(N)CO	C=CC[CH]N + [CH2]O	339
dimethylamino	CN(C)CC(N)CO	CN(C)C[CH]N + [CH2]O	340
formyl	NC(CO)CC=O	N[CH]CC=O + [CH2]O	340
amino	NCC(N)CO	N[CH]CN + [CH2]O	341
benzyl	NC(CO)CCc1ccccc1	N[CH]CCc1ccccc1 + [CH2]O	341
carbamoyl	NC(=O)CC(N)CO	N[CH]CC(N)=O + [CH2]O	342
isopropyl	CC(C)CC(N)CO	CC(C)C[CH]N + [CH2]O	342
acetamido	CC(=O)NCC(N)CO	CC(=O)NC[CH]N + [CH2]O	342
acetyl	CC(=O)CC(N)CO	CC(=O)C[CH]N + [CH2]O	343
H	CC(N)CO	C[CH]N + [CH2]O	344
cyano	N#CCC(N)CO	N#CC[CH]N + [CH2]O	344
ethyl	CCCC(N)CO	CCC[CH]N + [CH2]O	345
ethynyl	C#CCC(N)CO	C#CC[CH]N + [CH2]O	346
aminomethyl	NCCC(N)CO	N[CH]CCN + [CH2]O	347

### Proton affinity

substituent	molecule	product	proton affinity (kJ/mol)
trifluoromethyl	C=CC(OC(=O)CCC)C(F)(F)F	C=CC(OC(=[OH+])CCC)C(F)(F)F	817
H	C=CCOC(=O)CCC	C=CCOC(=[OH+])CCC	844
ethyl	C=CC(CC)OC(=O)CCC	C=CC(CC)OC(=[OH+])CCC	861
acetyl	C=CC(OC(=O)CCC)C(C)=O	C=CC(OC(=[OH+])CCC)C(C)=O	861
cyclobutyl	C=CC(OC(=O)CCC)C1CCC1	C=CC(OC(=[OH+])CCC)C1CCC1	864
hydroxymethyl	C=CC(CO)OC(=O)CCC	C=CC(CO)OC(=[OH+])CCC	883
methoxymethyl	C=CC(COC)OC(=O)CCC	C=CC(COC)OC(=[OH+])CCC	902